Reaction enthalpies from bond strengths, computed (gas phase, 298.15 K, bond dissociation enthalpies in kJ/mol, ±2 kJ/mol)

COOCCCC#N + chloromethane, CCl → CCC#N + COOCCCl; broken C-C in COOCCCC#N 356.9, C-Cl in chloromethane, CCl 349.7; formed C-C in CCC#N 350.1, C-Cl in COOCCCl 357.2; ΔH 706.6 - 707.3 = -0.7 kJ/mol